Computed positions (Å), displacements from the relaxed shape (Å), forces (eV/Å, ±0.009) and work on the way back, half of force times distance (eV), distorted molecules. Atoms in the order of the SMILES, hydrogens last

# C=CC/C=C\OCc1ccc(Cl)cc1

atom,x (Å),y (Å),z (Å),dx (Å),dy (Å),dz (Å),Fx (eV/Å),Fy (eV/Å),Fz (eV/Å),work (eV)
C1,-1.691,1.788,-1.680,0.000,0.000,0.000,-0.013,-0.027,0.040,0.000
C2,-1.322,1.107,-2.764,0.000,0.000,0.000,0.050,-0.009,-0.113,0.000
C3,-1.146,-0.386,-2.843,0.000,0.000,0.000,-0.515,0.449,-0.634,0.000
C4,-1.617,-1.124,-1.630,0.000,0.000,0.000,-3.671,3.628,-5.561,0.000
C5,-0.737,-1.612,-0.927,0.074,0.102,-0.177,0.181,-6.176,10.727,1.258
O6,0.544,-1.749,-0.918,0.000,0.000,0.000,3.294,0.491,-1.918,0.000
C7,1.264,-1.887,0.296,0.000,0.000,0.000,-0.375,0.126,0.195,0.000
C8,1.175,-0.660,1.168,0.000,0.000,0.000,-0.015,0.000,-0.021,0.000
C9,0.968,0.597,0.607,0.000,0.000,0.000,-0.006,0.028,0.017,0.000
C10,0.900,1.729,1.410,0.000,0.000,0.000,0.002,-0.024,0.006,0.000
C11,1.050,1.595,2.784,0.000,0.000,0.000,0.005,0.038,-0.025,0.000
Cl12,0.960,3.001,3.792,0.000,0.000,0.000,0.003,-0.016,-0.008,0.000
C13,1.262,0.353,3.365,0.000,0.000,0.000,-0.001,-0.023,0.009,0.000
C14,1.316,-0.771,2.549,0.000,0.000,0.000,0.001,-0.022,-0.008,0.000
H15,-1.786,2.864,-1.706,0.000,0.000,0.000,-0.009,0.006,0.000,0.000
H16,-1.905,1.287,-0.745,0.000,0.000,0.000,0.004,0.018,-0.010,0.000
H17,-1.112,1.650,-3.679,0.000,0.000,0.000,0.001,0.030,0.008,0.000
H18,-0.094,-0.610,-3.024,0.000,0.000,0.000,0.017,0.006,-0.021,0.000
H19,-1.685,-0.749,-3.723,0.000,0.000,0.000,0.050,0.049,-0.082,0.000
H20,-2.679,-1.178,-1.436,0.000,0.000,0.000,0.284,-0.162,0.241,0.000
H21,-1.185,-2.224,0.132,0.000,0.000,0.000,0.940,1.551,-2.647,0.000
H22,2.295,-2.073,-0.002,0.000,0.000,0.000,-0.093,0.015,-0.096,0.000
H23,0.906,-2.762,0.848,0.000,0.000,0.000,-0.132,0.011,-0.072,0.000
H24,0.837,0.693,-0.461,0.000,0.000,0.000,0.005,0.019,-0.015,0.000
H25,0.728,2.704,0.978,0.000,0.000,0.000,0.000,-0.003,-0.001,0.000
H26,1.367,0.270,4.436,0.000,0.000,0.000,0.001,-0.005,-0.013,0.000
H27,1.464,-1.745,2.999,0.000,0.000,0.000,-0.008,0.002,0.004,0.000

Sum of the work: 1.258 eV. Energy above the relaxed shape: 1.393 eV

# CP(C)[SiH2]CC(F)F

atom,x (Å),y (Å),z (Å),dx (Å),dy (Å),dz (Å),Fx (eV/Å),Fy (eV/Å),Fz (eV/Å),work (eV)
C1,1.620,-0.239,2.242,-0.002,0.032,0.004,0.152,-1.221,0.880,0.018
P2,0.026,-0.392,1.340,0.002,0.003,0.025,-0.181,0.157,-0.638,0.008
C3,0.204,-2.099,0.602,-0.003,-0.005,0.001,0.357,0.449,0.030,0.002
Si4,0.667,0.767,-0.498,0.043,0.000,0.002,-1.707,0.231,0.526,0.036
C5,-0.774,0.740,-1.749,0.005,-0.022,0.007,0.535,1.122,-0.715,0.014
C6,-2.087,1.318,-1.236,-0.008,0.024,-0.007,1.047,-2.142,-0.470,0.028
F7,-2.998,1.301,-2.231,0.029,0.002,-0.022,-0.551,-0.015,-0.292,0.005
F8,-1.937,2.562,-0.854,-0.007,-0.026,-0.026,0.239,1.982,0.504,0.033
H9,1.775,0.768,2.619,0.028,0.023,0.010,-0.081,-0.004,0.021,0.001
H10,2.461,-0.535,1.618,-0.022,0.002,-0.006,0.142,0.088,-0.040,0.001
H11,1.595,-0.964,3.107,0.013,-0.024,0.011,0.039,0.852,-0.720,0.014
H12,1.183,-2.229,0.122,0.013,0.012,0.010,-0.275,-0.118,0.132,0.002
H13,-0.590,-2.325,-0.096,-0.001,-0.046,0.025,-0.148,0.266,-0.357,0.011
H14,0.063,-2.816,1.390,-0.040,0.009,-0.013,0.239,-0.360,0.480,0.010
H15,1.806,0.191,-1.112,-0.003,0.043,0.028,1.056,-0.627,-0.561,0.023
H16,1.010,2.137,-0.101,0.048,-0.012,0.002,-0.013,0.210,0.044,0.002
H17,-0.920,-0.272,-2.121,0.026,-0.011,-0.019,-0.156,-0.114,0.120,0.003
H18,-0.482,1.354,-2.651,0.018,-0.004,-0.023,-0.240,-0.537,0.851,0.011
H19,-2.453,0.749,-0.394,0.030,0.015,-0.008,-0.454,-0.218,0.206,0.009

Sum of the work: 0.229 eV. Energy above the relaxed shape: 0.225 eV

# CC(=O)/C=C/[C@H]1C[C@@H]1C#N

atom,x (Å),y (Å),z (Å),dx (Å),dy (Å),dz (Å),Fx (eV/Å),Fy (eV/Å),Fz (eV/Å),work (eV)
C1,2.942,-2.193,-0.162,0.000,0.050,-0.021,-0.119,-2.951,-0.065,0.073
C2,1.664,-1.742,0.527,0.010,0.036,0.044,-1.168,0.146,-1.974,0.047
O3,1.197,-2.255,1.509,-0.028,0.003,-0.003,0.227,-0.252,0.829,0.005
C4,0.869,-0.683,-0.238,-0.065,0.008,-0.004,3.326,-1.674,-0.329,0.114
C5,-0.231,-0.160,0.196,-0.013,0.049,-0.043,0.740,-3.765,5.115,0.207
C6,-0.884,0.858,-0.345,0.120,0.009,0.057,-6.176,4.455,-2.831,0.431
C7,-2.516,0.769,-0.280,-0.013,-0.049,0.015,1.841,3.766,-2.815,0.125
C8,-1.755,1.870,0.436,-0.021,0.037,-0.068,0.844,-5.978,4.722,0.280
C9,-1.847,3.169,0.143,-0.072,-0.043,0.043,0.605,9.954,-3.771,0.317
N10,-1.780,4.327,-0.260,0.026,0.011,-0.016,-0.579,-5.741,2.184,0.057
H11,3.425,-3.066,0.433,0.050,-0.023,-0.017,-0.829,1.641,-0.976,0.031
H12,2.774,-2.579,-1.245,0.017,0.009,-0.087,-0.064,0.763,1.852,0.078
H13,3.608,-1.377,-0.229,-0.033,0.031,-0.022,0.904,0.903,-0.084,0.000
H14,1.328,-0.356,-1.142,-0.040,-0.050,0.008,0.240,0.368,-0.589,0.016
H15,-0.603,-0.622,1.153,0.001,0.014,-0.007,0.217,0.607,-0.807,-0.007
H16,-0.590,1.255,-1.280,0.005,-0.019,0.027,0.531,0.252,-0.785,0.012
H17,-2.931,0.019,0.261,0.017,0.014,0.002,-0.997,-2.014,1.509,0.021
H18,-3.102,1.166,-1.177,-0.032,-0.014,-0.040,1.076,-0.906,1.279,0.036
H19,-1.591,1.683,1.604,0.052,0.010,0.036,-0.621,0.424,-2.464,0.058

Sum of the work: 1.901 eV. Energy above the relaxed shape: 1.906 eV

# O=C[C@H](C[C@H]1CO1)c1ccc(F)cc1

atom,x (Å),y (Å),z (Å),dx (Å),dy (Å),dz (Å),Fx (eV/Å),Fy (eV/Å),Fz (eV/Å),work (eV)
O1,1.642,-2.253,2.001,0.048,-0.011,0.006,-2.325,3.793,-1.674,0.082
C2,1.021,-1.134,1.915,0.025,0.062,-0.157,2.947,-3.384,5.687,0.514
C3,-0.058,-0.653,1.087,-0.037,0.066,0.025,0.097,-4.445,-2.707,0.182
C4,-0.327,-1.771,-0.023,-0.020,0.009,-0.024,1.703,-1.945,1.515,0.044
C5,-1.304,-1.248,-0.960,0.079,0.073,-0.023,-4.154,-3.952,-0.122,0.307
C6,-2.598,-2.219,-1.321,-0.113,-0.024,0.008,4.792,1.260,1.918,0.278
O7,-2.628,-1.228,-0.398,0.052,-0.057,-0.052,-0.330,1.987,2.107,0.120
C8,0.291,0.564,0.483,-0.161,-0.029,0.007,6.205,3.656,-3.514,0.565
C9,-0.382,1.751,0.454,-0.012,0.033,-0.017,-3.309,-1.750,1.438,0.021
C10,0.045,2.925,-0.138,-0.012,0.011,-0.044,4.225,-1.537,-1.148,0.009
C11,1.397,3.055,-0.738,0.076,0.090,-0.086,-6.172,-0.828,3.399,0.418
F12,1.767,4.217,-1.189,0.025,0.101,0.011,0.812,0.584,-0.609,-0.036
C13,2.129,1.927,-0.632,-0.039,0.055,0.032,3.016,-0.122,-2.566,0.103
C14,1.712,0.715,-0.206,-0.012,0.030,-0.111,-4.904,-1.145,2.805,0.143
H15,1.144,-0.510,2.889,-0.041,-0.012,-0.018,0.203,-0.268,-1.607,-0.012
H16,-0.943,-0.675,1.631,0.001,-0.153,0.013,-1.565,0.561,1.391,0.035
H17,-0.554,-2.843,0.481,0.062,-0.140,-0.013,-0.092,2.697,-1.022,0.185
H18,0.635,-2.013,-0.514,0.031,-0.013,0.042,-0.339,0.437,0.040,0.007
H19,-1.121,-0.445,-1.592,0.001,0.063,0.014,0.434,1.165,-1.022,-0.030
H20,-2.518,-3.200,-0.953,-0.003,0.005,-0.010,-0.157,-1.180,0.108,0.003
H21,-3.020,-1.928,-2.170,-0.021,0.098,0.097,-2.000,0.307,-3.639,0.140
H22,-1.453,1.536,0.944,-0.093,-0.118,0.042,2.081,1.605,-1.134,0.215
H23,-0.560,3.710,-0.033,0.011,-0.082,0.076,-2.100,3.169,-0.027,0.143
H24,3.062,1.970,-1.195,-0.087,0.013,-0.089,0.255,-0.163,0.446,0.032
H25,2.298,-0.163,-0.300,-0.078,0.016,-0.203,0.679,-0.500,-0.062,0.024

Sum of the work: 3.493 eV. Energy above the relaxed shape: 3.762 eV

# CC#C/N=C/C=C/CC(=O)O

atom,x (Å),y (Å),z (Å),dx (Å),dy (Å),dz (Å),Fx (eV/Å),Fy (eV/Å),Fz (eV/Å),work (eV)
C1,-1.534,-4.702,-2.443,-0.066,-0.044,0.075,-0.743,0.600,-3.023,0.102
C2,-0.729,-3.579,-1.950,0.016,-0.055,0.000,2.874,6.486,1.907,0.155
C3,-0.151,-2.412,-1.649,0.003,0.171,-0.177,-5.215,-11.215,-3.518,0.655
N4,0.464,-1.549,-0.937,-0.144,0.052,0.019,0.299,0.052,-1.038,0.030
C5,-0.286,-0.584,-0.652,-0.313,-0.040,-0.143,34.164,-6.265,-2.890,5.015
C6,0.857,0.430,0.120,0.050,-0.105,0.061,-4.055,3.713,-0.165,0.301
C7,0.321,1.703,0.528,0.089,0.049,0.012,-2.043,-4.607,-1.662,0.214
C8,1.048,2.856,1.070,0.054,0.059,-0.026,-11.211,3.493,-1.230,0.184
C9,0.280,3.199,2.524,-0.108,-0.098,0.141,17.381,6.245,-7.595,1.780
O10,-0.687,2.897,2.846,0.018,-0.124,0.047,-13.558,-4.095,5.374,-0.258
O11,1.263,4.177,3.147,0.037,0.040,0.125,-2.518,-2.011,-0.690,0.130
H12,-2.581,-4.262,-3.047,-0.147,0.088,-0.132,2.831,-1.519,2.086,0.413
H13,-1.718,-5.476,-1.642,-0.074,-0.061,0.113,-0.045,0.950,-1.076,0.088
H14,-0.863,-5.128,-3.304,0.034,-0.009,0.018,-1.520,0.161,1.535,0.013
H15,-0.950,-0.286,-0.437,0.108,0.141,0.104,-29.229,11.055,7.212,0.424
H16,1.951,0.267,0.084,0.071,-0.124,-0.012,-0.907,-0.390,-0.071,0.008
H17,-0.875,1.747,0.459,-0.029,-0.011,-0.018,2.715,0.159,0.139,0.041
H18,0.983,3.635,0.223,-0.007,-0.015,-0.187,0.226,-0.436,2.030,0.187
H19,1.876,2.519,1.201,-0.162,-0.025,-0.066,10.369,-2.860,1.958,0.869
H20,0.701,4.519,3.841,-0.060,0.083,0.027,0.183,0.481,0.720,-0.024

Sum of the work: 10.326 eV. Energy above the relaxed shape: 10.554 eV